Calculated positions (Å) and forces (eV/Å, ±0.009), a distorted molecule. Atoms in the order of the SMILES, hydrogens last

## C=C(/C=C/N(C)C)OC(C)=O

Energy above the relaxed shape: 2.688 eV

atom x y z Fx Fy Fz
C1 0.483 -2.158 -2.257 -0.116 0.583 -0.259
C2 0.150 -1.443 -1.182 0.830 -3.782 1.444
C3 -0.238 -0.195 -0.888 1.610 2.375 -14.384
C4 -0.594 0.611 -0.057 -2.411 3.873 8.763
N5 -1.036 1.911 0.025 -0.019 -0.071 -0.591
C6 -0.725 2.611 1.255 0.094 -0.062 0.062
C7 -0.947 2.718 -1.168 0.121 0.024 -0.163
O8 0.099 -2.101 0.056 0.496 -1.807 0.912
C9 1.201 -2.003 0.846 -0.184 -0.180 0.003
C10 0.978 -2.745 2.131 0.002 0.050 0.027
O11 2.193 -1.403 0.544 0.076 0.034 -0.053
H12 0.485 -1.697 -3.232 -0.006 0.016 0.004
H13 0.756 -3.197 -2.167 -0.024 0.049 0.116
H14 -0.206 0.448 -2.135 -0.086 -1.637 3.068
H15 -0.587 0.092 0.893 -0.320 0.537 1.098
H16 -0.895 1.949 2.101 0.001 -0.004 -0.015
H17 -1.378 3.476 1.357 -0.001 -0.031 -0.046
H18 0.316 2.953 1.287 -0.014 0.005 -0.001
H19 0.092 2.870 -1.489 -0.071 0.035 -0.007
H20 -1.492 2.239 -1.979 0.028 0.015 -0.016
H21 -1.400 3.687 -0.974 -0.017 -0.004 0.032
H22 1.879 -2.703 2.730 0.004 -0.001 0.017
H23 0.148 -2.294 2.672 0.007 -0.008 -0.003
H24 0.710 -3.777 1.919 0.002 -0.009 -0.004

Bond to hydrogen, length, relaxed length, force on H away from its neighbour:
C1–H12 1.078 1.078 0.003
C1–H13 1.078 1.078 -0.044
C3–H14 1.403 1.079 -3.478
C4–H15 1.083 1.083 0.704
C6–H16 1.088 1.088 -0.009
C6–H17 1.089 1.089 -0.028
C6–H18 1.096 1.096 -0.012
C7–H19 1.098 1.098 -0.060
C7–H20 1.088 1.088 -0.009
C7–H21 1.087 1.087 0.009
C10–H22 1.083 1.083 0.013
C10–H23 1.089 1.089 -0.010
C10–H24 1.087 1.087 0.009